Computed enthalpies of homolysis (gas phase, 298.15 K, ±2 kJ/mol)

CC(=O)CN(C)C(=O)CN:

bond  radicals formed                                enthalpy of homolysis (kJ/mol)
C-C   [CH3] (methyl radical) + CN(C[C]=O)C(=O)CN     357
C-C   C[C]=O (acetyl radical) + [CH2]N(C)C(=O)CN     318
C-N   [CH2]C(C)=O + C[N]C(=O)CN                      353
C-N   CC(=O)C[N]C(=O)CN + [CH3] (methyl radical)     379
C-N   C[N]CC(C)=O + NC[C]=O                          382
C-C   CC(=O)CN(C)[C]=O + [CH2]N                      336
C-N   [CH2]C(=O)N(C)CC(C)=O + [NH2] (amino radical)  349
C-H   [CH2]C(=O)CN(C)C(=O)CN + [H] (hydrogen atom)   405
C-H   CC(=O)[CH]N(C)C(=O)CN + [H] (hydrogen atom)    355
C-H   [CH2]N(CC(C)=O)C(=O)CN + [H] (hydrogen atom)   395
C-H   CC(=O)CN(C)C(=O)[CH]N + [H] (hydrogen atom)    340
N-H   CC(=O)CN(C)C(=O)C[NH] + [H] (hydrogen atom)    418

CC(=O)CN(C)C(=O)CN(C)C:

bond  radicals formed                                   enthalpy of homolysis (kJ/mol)
C-C   [CH3] (methyl radical) + CN(C)CC(=O)N(C)C[C]=O    358
C-C   C[C]=O (acetyl radical) + [CH2]N(C)C(=O)CN(C)C    324
C-N   [CH2]C(C)=O + C[N]C(=O)CN(C)C                     360
C-N   CC(=O)C[N]C(=O)CN(C)C + [CH3] (methyl radical)    384
C-N   C[N]CC(C)=O + CN(C)C[C]=O                         383
C-C   CC(=O)CN(C)[C]=O + [CH2]N(C)C                     331
C-N   [CH2]C(=O)N(C)CC(C)=O + C[N]C                     322
C-N   C[N]CC(=O)N(C)CC(C)=O + [CH3] (methyl radical)    332
C-H   [CH2]C(=O)CN(C)C(=O)CN(C)C + [H] (hydrogen atom)  406
C-H   CC(=O)[CH]N(C)C(=O)CN(C)C + [H] (hydrogen atom)   358
C-H   [CH2]N(CC(C)=O)C(=O)CN(C)C + [H] (hydrogen atom)  394
C-H   CC(=O)CN(C)C(=O)[CH]N(C)C + [H] (hydrogen atom)   355
C-H   [CH2]N(C)CC(=O)N(C)CC(C)=O + [H] (hydrogen atom)  396

CC(=O)CN(C)C(=O)COC(C)=O:

bond  radicals formed                                     enthalpy of homolysis (kJ/mol)
C-C   [CH3] (methyl radical) + CC(=O)OCC(=O)N(C)C[C]=O    358
C-C   C[C]=O (acetyl radical) + [CH2]N(C)C(=O)COC(C)=O    319
C-N   [CH2]C(C)=O + C[N]C(=O)COC(C)=O                     351
C-N   CC(=O)C[N]C(=O)COC(C)=O + [CH3] (methyl radical)    373
C-N   C[N]CC(C)=O + CC(=O)OC[C]=O                         386
C-C   CC(=O)CN(C)[C]=O + [CH2]OC(C)=O                     354
C-O   [CH2]C(=O)N(C)CC(C)=O + CC([O])=O                   351
C-O   CC(=O)CN(C)C(=O)C[O] + C[C]=O (acetyl radical)      419
C-C   CC(=O)CN(C)C(=O)CO[C]=O + [CH3] (methyl radical)    402
C-H   [CH2]C(=O)CN(C)C(=O)COC(C)=O + [H] (hydrogen atom)  401
C-H   CC(=O)[CH]N(C)C(=O)COC(C)=O + [H] (hydrogen atom)   361
C-H   [CH2]N(CC(C)=O)C(=O)COC(C)=O + [H] (hydrogen atom)  392
C-H   CC(=O)CN(C)C(=O)[CH]OC(C)=O + [H] (hydrogen atom)   393
C-H   [CH2]C(=O)OCC(=O)N(C)CC(C)=O + [H] (hydrogen atom)  414

CC(=O)CN(C)C(=O)C[N+](=O)[O-]:

bond  radicals formed                                          enthalpy of homolysis (kJ/mol)
C-C   [CH3] (methyl radical) + CN(C[C]=O)C(=O)C[N+](=O)[O-]    363
C-C   C[C]=O (acetyl radical) + [CH2]N(C)C(=O)C[N+](=O)[O-]    320
C-N   [CH2]C(C)=O + C[N]C(=O)C[N+](=O)[O-]                     355
C-N   CC(=O)C[N]C(=O)C[N+](=O)[O-] + [CH3] (methyl radical)    375
C-N   C[N]CC(C)=O + O=[C]C[N+](=O)[O-]                         389
C-C   CC(=O)CN(C)[C]=O + [CH2][N+](=O)[O-]                     346
C-H   [CH2]C(=O)CN(C)C(=O)C[N+](=O)[O-] + [H] (hydrogen atom)  404
C-H   CC(=O)[CH]N(C)C(=O)C[N+](=O)[O-] + [H] (hydrogen atom)   361
C-H   [CH2]N(CC(C)=O)C(=O)C[N+](=O)[O-] + [H] (hydrogen atom)  391
C-H   CC(=O)CN(C)C(=O)[CH][N+](=O)[O-] + [H] (hydrogen atom)   406
C-N   [CH2]C(=O)N(C)CC(C)=O + O=[N+][O-]                       224

CC(=O)N(C)CC#N:

bond  radicals formed                           enthalpy of homolysis (kJ/mol)
C-C   [CH3] (methyl radical) + CN([C]=O)CC#N    367
C-N   C[C]=O (acetyl radical) + C[N]CC#N        380
C-N   CC(=O)[N]CC#N + [CH3] (methyl radical)    380
C-N   C[N]C(C)=O + [CH2]C#N                     334
C-C   [CH2]N(C)C(C)=O + [C]#N                   457
C-H   [CH2]C(=O)N(C)CC#N + [H] (hydrogen atom)  415
C-H   [CH2]N(CC#N)C(C)=O + [H] (hydrogen atom)  392
C-H   CC(=O)N(C)[CH]C#N + [H] (hydrogen atom)   353

CC(=O)N(C)CC(F)F:

bond  radicals formed                             enthalpy of homolysis (kJ/mol)
C-C   [CH3] (methyl radical) + CN([C]=O)CC(F)F    366
C-N   C[C]=O (acetyl radical) + C[N]CC(F)F        381
C-N   CC(=O)[N]CC(F)F + [CH3] (methyl radical)    378
C-N   C[N]C(C)=O + [CH2]C(F)F                     383
C-C   [CH2]N(C)C(C)=O + F[CH]F                    365
C-F   CC(=O)N(C)C[CH]F + [F] (fluorine atom)      509
C-H   [CH2]C(=O)N(C)CC(F)F + [H] (hydrogen atom)  414
C-H   [CH2]N(CC(F)F)C(C)=O + [H] (hydrogen atom)  397
C-H   CC(=O)N(C)[CH]C(F)F + [H] (hydrogen atom)   396
C-H   CC(=O)N(C)C[C](F)F + [H] (hydrogen atom)    431

CC(=O)N(C)CCCl:

bond  radicals formed                           enthalpy of homolysis (kJ/mol)
C-C   [CH3] (methyl radical) + CN([C]=O)CCCl    365
C-N   C[C]=O (acetyl radical) + C[N]CCCl        380
C-N   CC(=O)[N]CCCl + [CH3] (methyl radical)    378
C-N   C[N]C(C)=O + [CH2]CCl                     376
C-C   [CH2]N(C)C(C)=O + [CH2]Cl                 339
C-Cl  [CH2]CN(C)C(C)=O + [Cl] (chlorine atom)   360
C-H   [CH2]C(=O)N(C)CCCl + [H] (hydrogen atom)  413
C-H   [CH2]N(CCCl)C(C)=O + [H] (hydrogen atom)  387
C-H   CC(=O)N(C)[CH]CCl + [H] (hydrogen atom)   380
C-H   CC(=O)N(C)C[CH]Cl + [H] (hydrogen atom)   413

CC(=O)N(C)CCO:

bond  radicals formed                             enthalpy of homolysis (kJ/mol)
C-C   [CH3] (methyl radical) + CN([C]=O)CCO       367
C-N   C[C]=O (acetyl radical) + C[N]CCO           377
C-N   CC(=O)[N]CCO + [CH3] (methyl radical)       370
C-N   C[N]C(C)=O + [CH2]CO                        384
C-C   [CH2]N(C)C(C)=O + [CH2]O                    336
C-O   [CH2]CN(C)C(C)=O + [OH] (hydroxyl radical)  405
C-H   [CH2]C(=O)N(C)CCO + [H] (hydrogen atom)     414
C-H   [CH2]N(CCO)C(C)=O + [H] (hydrogen atom)     385
C-H   CC(=O)N(C)[CH]CO + [H] (hydrogen atom)      392
C-H   CC(=O)N(C)C[CH]O + [H] (hydrogen atom)      385
O-H   CC(=O)N(C)CC[O] + [H] (hydrogen atom)       442